Conformers of c1ccc(CC[C@]23CCCS[C@H]2CC[C@@H]2CCCC[C@H]23)cc1, calculated (gas phase, atoms numbered as in the SMILES, hydrogens last, machine-learned potential, ±0.1 kcal/mol)

conformer: shape | ΔE (kcal/mol)
- 1: C3-C4-C5-C6 -59°; C4-C5-C6-C7 -65°; C5-C6-C7-C8 -163°; C6 on C7 axial; C20 on C7 equatorial; C13 on C12 axial; C6 on C7 equatorial; C8 on C7 axial; S11 on C12 equatorial; C16 on C15 equatorial; C19 on C20 equatorial; C14 on C15 equatorial; C7 on C20 equatorial | 0.00
- 2: C3-C4-C5-C6 -92°; C4-C5-C6-C7 -171°; C5-C6-C7-C8 -169°; C6 on C7 axial; C20 on C7 equatorial; C13 on C12 axial; C6 on C7 equatorial; C8 on C7 axial; S11 on C12 equatorial; C16 on C15 equatorial; C19 on C20 equatorial; C14 on C15 equatorial; C7 on C20 equatorial | 0.02
- 3: C3-C4-C5-C6 -92°; C4-C5-C6-C7 -173°; C5-C6-C7-C8 16°; C6 on C7 axial; C20 on C7 equatorial; C13 on C12 axial; C6 on C7 equatorial; C8 on C7 axial; S11 on C12 equatorial; C16 on C15 equatorial; C19 on C20 equatorial; C14 on C15 equatorial; C7 on C20 equatorial | 5.09
- 4: C3-C4-C5-C6 150°; C4-C5-C6-C7 -88°; C5-C6-C7-C8 -57°; C6 on C7 axial; C20 on C7 equatorial; C13 on C12 axial; C6 on C7 equatorial; C8 on C7 axial; S11 on C12 equatorial; C16 on C15 equatorial; C19 on C20 equatorial; C14 on C15 equatorial; C7 on C20 equatorial | 5.65
- 5: C3-C4-C5-C6 -94°; C4-C5-C6-C7 179°; C5-C6-C7-C8 89°; C6 on C7 axial; C20 on C7 equatorial; C13 on C12 axial; C6 on C7 equatorial; C8 on C7 axial; S11 on C12 equatorial; C16 on C15 equatorial; C19 on C20 equatorial; C14 on C15 equatorial; C7 on C20 equatorial | 6.10